Effects of one substituent (calculated, isolated molecules, 298.15 K, machine-learned potential, ±0.5 kcal/mol):

**Addition of methanol to the carbonyl group with CO**

substituent: molecule; product; reaction enthalpy (kcal/mol)
amino: NC(CC=O)CC1CC1; COC(O)CC(N)CC1CC1; -12.6
silyl: O=CCC([SiH3])CC1CC1; COC(O)CC([SiH3])CC1CC1; -11.6
2-thienyl: O=CCC(CC1CC1)c1cccs1; COC(O)CC(CC1CC1)c1cccs1; -11.5
difluoromethyl: O=CCC(CC1CC1)C(F)F; COC(O)CC(CC1CC1)C(F)F; -11.3
methyl: CC(CC=O)CC1CC1; COC(O)CC(C)CC1CC1; -11.2
vinyl: C=CC(CC=O)CC1CC1; C=CC(CC1CC1)CC(O)OC; -11.0
cyclopropyl: O=CCC(CC1CC1)C1CC1; COC(O)CC(CC1CC1)C1CC1; -10.9
H: O=CCCCC1CC1; COC(O)CCCC1CC1; -10.9

**Bond dissociation enthalpy**

substituent: molecule; product; bond dissociation enthalpy (kcal/mol)
acetamido: CC(=O)Nc1ccc(C(=O)OO)cc1; CC(=O)Nc1c[c]c(C(=O)OO)cc1 + [H]; 113.8
phenyl: O=C(OO)c1ccc(-c2ccccc2)cc1; O=C(OO)c1[c]cc(-c2ccccc2)cc1 + [H]; 113.9
H: O=C(OO)c1ccccc1 (peroxycarboxybenzene); O=C(OO)c1[c]cccc1 + [H]; 113.9
acetyl: CC(=O)c1ccc(C(=O)OO)cc1; CC(=O)c1c[c]c(C(=O)OO)cc1 + [H]; 114.0
methoxycarbonyl: COC(=O)c1ccc(C(=O)OO)cc1; COC(=O)c1c[c]c(C(=O)OO)cc1 + [H]; 114.2
amino: Nc1ccc(C(=O)OO)cc1; Nc1c[c]c(C(=O)OO)cc1 + [H]; 114.8
methylsulfonyl: CS(=O)(=O)c1ccc(C(=O)OO)cc1; CS(=O)(=O)c1c[c]c(C(=O)OO)cc1 + [H]; 115.5

difluoromethyl: O=CCCC(=O)C(F)F; O=[C]CCC(=O)C(F)F + [H]; 89.9
propynyl: CC#CC(=O)CCC=O; CC#CC(=O)CC[C]=O + [H]; 90.1
tert-butyl: CC(C)(C)C(=O)CCC=O; CC(C)(C)C(=O)CC[C]=O + [H]; 90.2
methoxy: COC(=O)CCC=O; COC(=O)CC[C]=O + [H]; 90.2
benzyl: O=CCCC(=O)Cc1ccccc1; O=[C]CCC(=O)Cc1ccccc1 + [H]; 90.3
hydroxy: O=CCCC(=O)O; O=[C]CCC(=O)O + [H]; 90.3
mercapto: O=CCCC(=O)S; O=[C]CCC(=O)S + [H]; 90.3
ethyl: CCC(=O)CCC=O; CCC(=O)CC[C]=O + [H]; 90.3